Calculated conformers (gas phase, atoms numbered as in the SMILES, hydrogens last, ±0.4 kJ/mol)

c1nc(C2CC2)co1

{"conformer": "1", "shape": "N2-C3-C4-C5 -162°", "energy_above_the_lowest_kj_per_mol": 0.00}
{"conformer": "2", "shape": "N2-C3-C4-C5 -107°", "energy_above_the_lowest_kj_per_mol": 4.80}

15
c1nc(C2CC2)co1 conformer 1, 0.00 kJ/mol
C 0.27 -1.99 -1.85
N 0.94 -1.48 -0.88
C 0.25 -0.31 -0.57
C 0.68 0.58 0.52
C -0.27 1.58 1.10
C 0.12 0.38 1.90
C -0.82 -0.21 -1.40
O -0.82 -1.30 -2.23
H 0.48 -2.90 -2.39
H 1.72 0.87 0.47
H -1.27 1.61 0.70
H 0.13 2.54 1.39
H -0.61 -0.41 2.02
H 0.79 0.52 2.74
H -1.61 0.50 -1.53

15
c1nc(C2CC2)co1 conformer 2, 4.80 kJ/mol
C 0.20 -2.44 -0.94
N 0.53 -1.21 -1.10
C -0.35 -0.50 -0.27
C -0.33 0.97 -0.16
C 0.21 1.61 1.09
C 0.99 1.67 -0.19
C -1.16 -1.40 0.34
O -0.82 -2.66 -0.09
H 0.63 -3.31 -1.40
H -1.15 1.48 -0.64
H -0.27 2.51 1.44
H 0.57 0.95 1.87
H 1.05 2.61 -0.71
H 1.87 1.05 -0.27
H -1.96 -1.33 1.04

CC(C)CNS(=O)(=O)CBr

{"conformer": "1", "shape": "C1-C2-C4-N5 -63°; C2-C4-N5-S6 161°; C4-N5-S6-O7 176°; N5-S6-C9-Br10 55°", "energy_above_the_lowest_kj_per_mol": 0.00}
{"conformer": "2", "shape": "C1-C2-C4-N5 -65°; C2-C4-N5-S6 154°; C4-N5-S6-O7 -50°; N5-S6-C9-Br10 55°", "energy_above_the_lowest_kj_per_mol": 1.00}
{"conformer": "3", "shape": "C1-C2-C4-N5 -61°; C2-C4-N5-S6 -85°; C4-N5-S6-O7 8°; N5-S6-C9-Br10 59°", "energy_above_the_lowest_kj_per_mol": 2.10}
{"conformer": "4", "shape": "C1-C2-C4-N5 62°; C2-C4-N5-S6 -108°; C4-N5-S6-O7 147°; N5-S6-C9-Br10 58°", "energy_above_the_lowest_kj_per_mol": 2.58}
{"conformer": "5", "shape": "C1-C2-C4-N5 59°; C2-C4-N5-S6 77°; C4-N5-S6-O7 145°; N5-S6-C9-Br10 -61°", "energy_above_the_lowest_kj_per_mol": 3.88}

CC#C[C@H](Br)Cc1ccc(F)cc1

{"conformer": "1", "shape": "C3-C4-C6-C7 -64°; C4-C6-C7-C8 -86°", "energy_above_the_lowest_kj_per_mol": 0.00}
{"conformer": "2", "shape": "C3-C4-C6-C7 -173°; C4-C6-C7-C8 -100°", "energy_above_the_lowest_kj_per_mol": 1.83}
{"conformer": "3", "shape": "C3-C4-C6-C7 56°; C4-C6-C7-C8 94°", "energy_above_the_lowest_kj_per_mol": 1.86}
{"conformer": "4", "shape": "C3-C4-C6-C7 57°; C4-C6-C7-C8 95°", "energy_above_the_lowest_kj_per_mol": 1.87}

C(=C/[C@H]1C[C@H]1Oc1ccccc1)/C1CCC1

{"conformer": "1", "shape": "C1-C2-C3-C4 165°; C4-C5-O6-C7 151°; C5-O6-C7-C8 178°; C2-C1-C13-C14 117°", "energy_above_the_lowest_kj_per_mol": 0.00}
{"conformer": "2", "shape": "C1-C2-C3-C4 159°; C4-C5-O6-C7 151°; C5-O6-C7-C8 178°; C2-C1-C13-C14 -139°", "energy_above_the_lowest_kj_per_mol": 0.14}
{"conformer": "3", "shape": "C1-C2-C3-C4 167°; C4-C5-O6-C7 154°; C5-O6-C7-C8 -7°; C2-C1-C13-C14 -133°", "energy_above_the_lowest_kj_per_mol": 0.14}
{"conformer": "4", "shape": "C1-C2-C3-C4 146°; C4-C5-O6-C7 152°; C5-O6-C7-C8 -2°; C2-C1-C13-C14 85°", "energy_above_the_lowest_kj_per_mol": 6.20}
{"conformer": "5", "shape": "C1-C2-C3-C4 59°; C4-C5-O6-C7 156°; C5-O6-C7-C8 -5°; C2-C1-C13-C14 136°", "energy_above_the_lowest_kj_per_mol": 7.93}

C(=C\[C@H]1C[C@H]1Oc1ccccc1)/C1CCC1

{"conformer": "1", "shape": "C1-C2-C3-C4 151°; C4-C5-O6-C7 148°; C5-O6-C7-C8 178°; C2-C1-C13-C14 -114°", "energy_above_the_lowest_kj_per_mol": 0.00}
{"conformer": "2", "shape": "C1-C2-C3-C4 153°; C4-C5-O6-C7 147°; C5-O6-C7-C8 -177°; C2-C1-C13-C14 -3°", "energy_above_the_lowest_kj_per_mol": 0.77}
{"conformer": "3", "shape": "C1-C2-C3-C4 148°; C4-C5-O6-C7 151°; C5-O6-C7-C8 177°; C2-C1-C13-C14 -126°", "energy_above_the_lowest_kj_per_mol": 5.08}
{"conformer": "4", "shape": "C1-C2-C3-C4 -10°; C4-C5-O6-C7 149°; C5-O6-C7-C8 0°; C2-C1-C13-C14 -137°", "energy_above_the_lowest_kj_per_mol": 8.18}
{"conformer": "5", "shape": "C1-C2-C3-C4 143°; C4-C5-O6-C7 -82°; C5-O6-C7-C8 -177°; C2-C1-C13-C14 -132°", "energy_above_the_lowest_kj_per_mol": 9.21}

C=C[C@H](OC(=O)CC(F)(F)F)C1CC1

{"conformer": "1", "shape": "C1-C2-C3-O4 -3°; C2-C3-O4-C5 141°; C3-O4-C5-O6 0°; O4-C5-C7-C8 62°; C5-C7-C8-F9 -71°", "energy_above_the_lowest_kj_per_mol": 0.00}
{"conformer": "2", "shape": "C1-C2-C3-O4 -124°; C2-C3-O4-C5 144°; C3-O4-C5-O6 -4°; O4-C5-C7-C8 -87°; C5-C7-C8-F9 -58°", "energy_above_the_lowest_kj_per_mol": 0.70}
{"conformer": "3", "shape": "C1-C2-C3-O4 -1°; C2-C3-O4-C5 143°; C3-O4-C5-O6 -5°; O4-C5-C7-C8 -92°; C5-C7-C8-F9 180°", "energy_above_the_lowest_kj_per_mol": 0.79}
{"conformer": "4", "shape": "C1-C2-C3-O4 -1°; C2-C3-O4-C5 143°; C3-O4-C5-O6 -1°; O4-C5-C7-C8 -172°; C5-C7-C8-F9 178°", "energy_above_the_lowest_kj_per_mol": 0.91}
{"conformer": "5", "shape": "C1-C2-C3-O4 133°; C2-C3-O4-C5 141°; C3-O4-C5-O6 -2°; O4-C5-C7-C8 -173°; C5-C7-C8-F9 178°", "energy_above_the_lowest_kj_per_mol": 1.44}